Conformers of CN[C@H]1CC[C@H](/C(S)=N/O)CC[C@@H](C=O)C1 (calculated, gas phase, atoms numbered as in the SMILES, hydrogens last, from a machine-learned potential, ±0.1 kcal/mol):

{"conformer": "1", "shape": "C1-N2-C3-C4 157°; C5-C6-C7-S8 77°; C6-C7-S8-H27 -176°; C7-N9-O10-H28 177°; C12-C13-C14-O15 5°", "energy_above_the_lowest_kcal_per_mol": 0.00}
{"conformer": "2", "shape": "C1-N2-C3-C4 78°; C5-C6-C7-S8 45°; C6-C7-S8-H27 172°; C7-N9-O10-H28 179°; C12-C13-C14-O15 124°", "energy_above_the_lowest_kcal_per_mol": 0.84}
{"conformer": "3", "shape": "C1-N2-C3-C4 61°; C5-C6-C7-S8 79°; C6-C7-S8-H27 -175°; C7-N9-O10-H28 178°; C12-C13-C14-O15 5°", "energy_above_the_lowest_kcal_per_mol": 1.07}
{"conformer": "4", "shape": "C1-N2-C3-C4 57°; C5-C6-C7-S8 128°; C6-C7-S8-H27 176°; C7-N9-O10-H28 -180°; C12-C13-C14-O15 -7°", "energy_above_the_lowest_kcal_per_mol": 1.13}
{"conformer": "5", "shape": "C1-N2-C3-C4 61°; C5-C6-C7-S8 -66°; C6-C7-S8-H27 0°; C7-N9-O10-H28 180°; C12-C13-C14-O15 -173°", "energy_above_the_lowest_kcal_per_mol": 1.17}